Computed reaction energies (gas phase, 298.15 K, from a machine-learned potential, ±0.02 eV)

reaction: ΔH (eV)
- NCCC(F)CO ⇌ C=C(F)CCN + water, O: 0.352
- NCCC(F)CO + chlorine, ClCl ⇌ NCCC(F)(Cl)CO + hydrogen chloride, Cl: -1.441
- NCCC(F)CO + methane, C ⇌ CCC(F)CO + methylamine, CN: 0.222
- NCCC(F)CO + methane, C ⇌ ethanol, CCO + NCCCF: 0.342
- NCCC(F)CO + chlorine, ClCl ⇌ NCCC(F)C(O)Cl + hydrogen chloride, Cl: -1.567
- NCCC(F)CO ⇌ NCCC(F)C=O + hydrogen, [H][H]: 0.854
- CS(=O)N1CCCO1 + chlorine, ClCl ⇌ CS(=O)N1OCCC1Cl + hydrogen chloride, Cl: -1.270
- CS(=O)N1CCCO1 + chlorine, ClCl ⇌ O=S(CCl)N1CCCO1 + hydrogen chloride, Cl: -1.031